Bond strengths of N#CCC(N)CC(N)=O, calculated (isolated molecules, 298.15 K, ±2 kJ/mol):

bond	radicals formed	bond dissociation enthalpy (kJ/mol)
C-C	[C]#N + [CH2]C(N)CC(N)=O	511
C-C	[CH2]C#N + N[CH]CC(N)=O	323
C-N	N#CC[CH]CC(N)=O + [NH2]	372
C-C	N#CC[CH]N + [CH2]C(N)=O	342
C-C	[CH2]C(N)CC#N + N[C]=O	375
C-N	N#CCC(N)C[C]=O + [NH2]	421
C-H	N#C[CH]C(N)CC(N)=O + [H]	397
C-H	N#CC[C](N)CC(N)=O + [H]	383
N-H	N#CCC([NH])CC(N)=O + [H]	425
C-H	N#CCC(N)[CH]C(N)=O + [H]	403
N-H	N#CCC(N)CC([NH])=O + [H]	476